# Electron affinities of radicals (computed, isolated molecules, 298.15 K, machine-learned potential, ±0.5 kcal/mol)

radical,anion,electron affinity (kcal/mol)
[C]#CN1CCC(C#N)C1,[C-]#CN1CCC(C#N)C1,54.0
C#CN1CC[C](C#N)C1,C#CN1CC[C-](C#N)C1,37.9
CC(C)(C)N[CH]C(=O)O,CC(C)(C)N[CH-]C(=O)O,26.9